## Enthalpies of isomers, calculated (isolated molecules, 298.15 K)

### C10H18O2S (±2 kJ/mol)

| isomer | enthalpy above the lowest of these (kJ/mol) |
| --- | --- |
| CS(=O)(=O)[C@]12CCCC[C@H]1CCC2 | 0 |
| CS(=O)(=O)/C=C/C1CCCCCC1 | 97 |

### C13H23BF3NO4 (±1.3 kJ/mol)

| isomer | enthalpy above the lowest of these (kJ/mol) |
| --- | --- |
| CCO[C@]12N[C@H](C)CC[C@@H]1C[C@@H](OC(F)(F)F)C[C@H]2B(O)O | 0 |
| CCO[C@]12N[C@H](C)CC[C@@H]1C[C@H](OC(F)(F)F)C[C@H]2B(O)O | 13 |
| CCO[C@]12N[C@H](C)CC[C@H]1C[C@@H](OC(F)(F)F)C[C@H]2B(O)O | 28 |
| CCO[C@]12N[C@H](C)CC[C@H]1C[C@H](OC(F)(F)F)C[C@H]2B(O)O | 55 |

### C10H12N2O (±2 kJ/mol)

| isomer | enthalpy above the lowest of these (kJ/mol) |
| --- | --- |
| NC(=O)c1cc(N)cc(C2CC2)c1 | 0 |
| CC(=O)Nc1cccc(C2CC2)n1 | 10 |
| CC(=O)Nc1cc(C2CC2)ccn1 | 11 |
| CC(=O)Nc1ccc(C2CC2)cn1 | 19 |
| CC(=O)Nc1ccnc(C2CC2)c1 | 25 |
| NCc1ccc2cc(CN)oc2c1 | 35 |
| CC(=O)Nc1ccncc1C1CC1 | 37 |
| CC(=O)Nc1ccc(C2CC2)nc1 | 38 |
| CN(C)c1cc2ccc(N)cc2o1 | 45 |
| CC(=O)Nc1cnccc1C1CC1 | 47 |
| CC(=O)Nc1cncc(C2CC2)c1 | 50 |
| CN(C)c1ccc2cc(N)oc2c1 | 58 |

### C11H19NSi (±2 kJ/mol)

| isomer | enthalpy above the lowest of these (kJ/mol) |
| --- | --- |
| C[Si](C)(C)c1cccc(CCN)c1 | 0 |
| CN(C)C[Si](C)(C)c1ccccc1 | 77 |

### C8H15N3O3 (±1 kJ/mol)

| isomer | enthalpy above the lowest of these (kJ/mol) |
| --- | --- |
| CO[C@H]1C[C@H](C(N)=O)[C@H](C(N)=O)CN1 | 0 |
| CO[C@H]1C[C@H](C(N)=O)[C@@H](C(N)=O)CN1 | 3 |
| CO[C@H]1C[C@@H](C(N)=O)[C@H](C(N)=O)CN1 | 7 |
| CO[C@H]1C[C@@H](C(N)=O)[C@@H](C(N)=O)CN1 | 8 |

### C7H13NO (±0.8 kJ/mol)

| isomer | enthalpy above the lowest of these (kJ/mol) |
| --- | --- |
| OCC[C@H]1N[C@@H]1C1CC1 | 0 |
| OCC[C@H]1N[C@H]1C1CC1 | 5 |